Geometry and vibrations, calculated (isolated molecules, Å, at the energy minimum):

C#CCCO/C=C/C(C)C, C9H14O

Frequencies (harmonic, cm-1): 38, 71, 80, 110, 153, 172, 240, 255, 285, 300, 318, 339, 384, 440, 484, 530, 646, 646, 658, 805, 830, 853, 930, 961, 968, 978, 998, 1026, 1090, 1097, 1103, 1152, 1216, 1237, 1237, 1310, 1317, 1320, 1351, 1365, 1379, 1405, 1421, 1427, 1489, 1496, 1500, 1511, 1520, 1527, 1708, 2179, 3006, 3019, 3028, 3033, 3063, 3065, 3104, 3109, 3109, 3111, 3116, 3173, 3216, 3463
Zero-point energy: 547 kJ/mol
Entropy at 298.15 K (vibrations below 60 cm^-1 counted as 60): 448.2 J/(mol K)
Rotational constants (GHz): 3.420, 0.446, 0.407

24
C#CCCO/C=C/C(C)C C9H14O
C -4.799 -1.628 1.338
C -4.116 -0.653 1.150
C -3.255 0.501 0.906
C -1.880 0.063 0.434
O -1.134 1.240 0.198
C 0.141 1.063 -0.242
C 0.769 -0.094 -0.462
C 2.192 -0.212 -0.936
C 3.010 -1.020 0.071
C 2.865 1.125 -1.214
H -5.411 -2.479 1.505
H -3.704 1.145 0.150
H -3.152 1.090 1.817
H -1.391 -0.551 1.194
H -1.959 -0.525 -0.484
H 0.611 2.022 -0.404
H 0.257 -1.031 -0.281
H 2.175 -0.778 -1.873
H 3.080 -0.482 1.017
H 4.020 -1.195 -0.300
H 2.549 -1.988 0.269
H 2.325 1.700 -1.966
H 3.878 0.962 -1.578
H 2.930 1.725 -0.306

C#CCCO/C=C\C1CCC1, C10H14O

Frequencies (harmonic, cm-1): 18, 35, 54, 91, 103, 146, 192, 240, 305, 342, 383, 409, 488, 537, 609, 648, 657, 706, 758, 785, 792, 796, 912, 934, 939, 950, 966, 972, 1006, 1040, 1057, 1097, 1111, 1147, 1186, 1202, 1233, 1256, 1261, 1262, 1272, 1287, 1288, 1312, 1338, 1348, 1412, 1452, 1482, 1487, 1491, 1516, 1518, 1718, 2178, 3033, 3053, 3054, 3057, 3067, 3084, 3097, 3115, 3118, 3129, 3133, 3143, 3173, 3462
Zero-point energy: 565 kJ/mol
Entropy at 298.15 K (vibrations below 60 cm^-1 counted as 60): 455.0 J/(mol K)
Rotational constants (GHz): 3.849, 0.355, 0.345

25
C#CCCO/C=C\C1CCC1 C10H14O
C 3.594 4.104 -1.533
C 2.814 3.199 -1.383
C 1.860 2.122 -1.138
C 1.283 2.216 0.272
O 0.343 1.185 0.512
C 0.901 -0.037 0.750
C 0.194 -1.167 0.706
C -1.248 -1.265 0.373
C -2.201 -1.951 1.387
C -2.970 -2.552 0.191
C -1.707 -2.321 -0.665
H 4.286 4.896 -1.682
H 2.350 1.156 -1.267
H 1.044 2.169 -1.859
H 2.087 2.178 1.011
H 0.747 3.154 0.396
H 1.954 -0.024 1.012
H 0.722 -2.079 0.957
H -1.641 -0.285 0.104
H -1.671 -2.726 1.940
H -2.737 -1.314 2.087
H -3.345 -3.568 0.284
H -3.783 -1.899 -0.123
H -1.827 -1.999 -1.697
H -1.050 -3.191 -0.636

C#CCCO/C=C/CC=C, C9H12O

Frequencies (harmonic, cm-1): 37, 62, 78, 101, 131, 140, 210, 282, 320, 334, 345, 346, 504, 553, 576, 647, 658, 670, 803, 826, 909, 928, 939, 966, 968, 1022, 1025, 1055, 1096, 1096, 1140, 1201, 1237, 1257, 1311, 1315, 1317, 1326, 1362, 1387, 1427, 1449, 1478, 1489, 1526, 1691, 1712, 2180, 3017, 3021, 3051, 3062, 3066, 3111, 3144, 3155, 3188, 3193, 3240, 3464
Zero-point energy: 485 kJ/mol
Entropy at 298.15 K (vibrations below 60 cm^-1 counted as 60): 444.8 J/(mol K)
Rotational constants (GHz): 2.827, 0.469, 0.428

22
C#CCCO/C=C/CC=C C9H12O
C 1.747 0.984 -4.391
C 1.089 1.450 -3.495
C 0.293 1.975 -2.390
C 0.025 0.898 -1.354
O -0.751 1.495 -0.333
C -1.109 0.681 0.692
C -0.819 -0.612 0.850
C -1.292 -1.382 2.043
C -0.194 -1.887 2.939
C 1.095 -1.571 2.836
H 2.325 0.585 -5.186
H -0.658 2.356 -2.763
H 0.813 2.807 -1.916
H 0.963 0.518 -0.942
H -0.518 0.061 -1.801
H -1.697 1.225 1.418
H -0.220 -1.143 0.122
H -1.974 -0.764 2.633
H -1.884 -2.242 1.715
H -0.508 -2.560 3.730
H 1.823 -1.974 3.525
H 1.451 -0.898 2.068

C#CCCO/C=C\CC=C, C9H12O

Frequencies (harmonic, cm-1): 14, 36, 60, 91, 124, 148, 220, 226, 320, 350, 398, 439, 495, 544, 622, 648, 656, 689, 764, 788, 897, 931, 943, 952, 968, 972, 1024, 1057, 1063, 1099, 1120, 1154, 1224, 1269, 1287, 1313, 1326, 1339, 1350, 1409, 1439, 1451, 1481, 1486, 1516, 1690, 1726, 2178, 3026, 3032, 3054, 3076, 3098, 3131, 3143, 3144, 3155, 3190, 3240, 3464
Zero-point energy: 485 kJ/mol
Entropy at 298.15 K (vibrations below 60 cm^-1 counted as 60): 446.1 J/(mol K)
Rotational constants (GHz): 2.647, 0.540, 0.481

22
C#CCCO/C=C\CC=C C9H12O
C 0.266 3.760 -2.941
C 0.156 2.878 -2.127
C -0.012 1.774 -1.187
C -0.812 0.639 -1.819
O -1.005 -0.422 -0.901
C 0.099 -1.201 -0.711
C 0.276 -1.932 0.388
C -0.657 -1.949 1.555
C -0.064 -1.405 2.827
C 1.107 -0.778 2.930
H 0.370 4.548 -3.645
H 0.964 1.402 -0.874
H -0.530 2.117 -0.291
H -1.803 0.986 -2.098
H -0.306 0.275 -2.718
H 0.804 -1.215 -1.536
H 1.160 -2.554 0.423
H -1.557 -1.382 1.312
H -0.987 -2.974 1.744
H -0.665 -1.542 3.718
H 1.458 -0.411 3.883
H 1.737 -0.614 2.066

C#CCCO/C=C/O, C6H8O2

Frequencies (harmonic, cm-1): 84, 84, 94, 189, 206, 280, 332, 336, 368, 368, 511, 646, 658, 666, 790, 816, 913, 964, 1016, 1096, 1097, 1126, 1214, 1237, 1292, 1317, 1318, 1345, 1403, 1432, 1490, 1529, 1723, 2180, 3013, 3057, 3063, 3111, 3191, 3246, 3464, 3834
Zero-point energy: 336 kJ/mol
Entropy at 298.15 K (vibrations below 60 cm^-1 counted as 60): 391.7 J/(mol K)
Rotational constants (GHz): 6.326, 0.747, 0.674

16
C#CCCO/C=C/O C6H8O2
C -1.166 -2.016 -3.008
C -1.199 -1.744 -1.835
C -1.206 -1.387 -0.419
C -0.219 -0.269 -0.134
O -0.294 0.004 1.250
C 0.529 0.996 1.697
C 1.382 1.719 0.968
O 2.184 2.707 1.479
H -1.147 -2.268 -4.039
H -0.946 -2.256 0.185
H -2.204 -1.068 -0.120
H 0.795 -0.574 -0.406
H -0.476 0.625 -0.710
H 0.416 1.149 2.762
H 1.523 1.599 -0.093
H 2.028 2.782 2.423

C#CCCO/C=C\O, C6H8O2

Frequencies (harmonic, cm-1): 45, 67, 124, 180, 235, 318, 343, 369, 518, 566, 605, 649, 659, 730, 761, 845, 871, 905, 992, 1025, 1092, 1110, 1146, 1230, 1259, 1306, 1368, 1375, 1393, 1433, 1472, 1505, 1723, 2177, 3030, 3051, 3094, 3124, 3185, 3238, 3462, 3738
Zero-point energy: 337 kJ/mol
Entropy at 298.15 K (vibrations below 60 cm^-1 counted as 60): 384.2 J/(mol K)
Rotational constants (GHz): 2.762, 1.730, 1.213

16
C#CCCO/C=C\O C6H8O2
C -1.753 2.123 -0.109
C -1.538 0.969 -0.382
C -1.242 -0.432 -0.672
C -0.761 -1.172 0.571
O 0.403 -0.574 1.119
C 1.546 -0.808 0.385
C 2.210 0.222 -0.140
O 1.798 1.509 -0.077
H -1.955 3.141 0.118
H -0.474 -0.487 -1.445
H -2.133 -0.927 -1.060
H -1.514 -1.129 1.355
H -0.563 -2.218 0.322
H 1.897 -1.828 0.314
H 3.152 0.091 -0.648
H 0.929 1.519 0.348